Reaction enthalpies from bond strengths, calculated (gas phase, 298.15 K, bond dissociation enthalpies in kcal/mol, from a machine-learned potential, ±0.5 kcal/mol):

O=CCC=CO + C → CC(C=O)C=CO + [H][H]: ΔH 12.0 kcal/mol
  broken: C-H in O=CCC=CO 71.0, C-H in C 104.7
  formed: C-C in CC(C=O)C=CO 59.6, H-H in [H][H] 104.1

O=C(CO)CCCl + ClCl → O=C(CO)C(Cl)CCl + Cl: ΔH -26.1 kcal/mol
  broken: C-H in O=C(CO)CCCl 93.1, Cl-Cl in ClCl 57.8
  formed: C-Cl in O=C(CO)C(Cl)CCl 74.0, H-Cl in Cl 103.0